Bonds broken and formed (calculated, gas phase, 298.15 K, bond dissociation enthalpies in kJ/mol, from a machine-learned potential, ±2 kJ/mol)

NC(=O)c1cccc(NCBr)c1 + Cl -> NC(=O)Cl + BrCNc1ccccc1: ΔH 29.3 kJ/mol
  broken: C-C in NC(=O)c1cccc(NCBr)c1 423.0, Cl-H in Cl 431.1
  formed: C-Cl in NC(=O)Cl 353.2, C-H in BrCNc1ccccc1 471.6

CN(C)C(C)(N)O + Cl -> CC(N)(O)Cl + CNC: ΔH 20.0 kJ/mol
  broken: C-N in CN(C)C(C)(N)O 333.8, Cl-H in Cl 431.1
  formed: C-Cl in CC(N)(O)Cl 352.3, N-H in CNC 392.6